Calculated enthalpies of isomers (gas phase, 298.15 K):

C10H11FO5S2 (±1.2 kJ/mol):

| isomer | ΔH relative to the lowest isomer listed (kJ/mol) |
| --- | --- |
| CS(=O)(=O)c1c(O)cc2c(c1F)[C@H](O)SC[C@H]2O | 0 |
| CS(=O)(=O)c1c(O)cc2c(c1F)[C@H](O)SC[C@@H]2O | 2 |

C10H21NS2 (±2 kJ/mol):

| isomer | ΔH relative to the lowest isomer listed (kJ/mol) |
| --- | --- |
| CS[C@H]1CCC[C@@H](C(C)C)NCS1 | 0 |
| CC(C)C1(CN(C)C)CSCSC1 | 18 |

C10H16N6O3S (±1.3 kJ/mol):

| isomer | ΔH relative to the lowest isomer listed (kJ/mol) |
| --- | --- |
| NN[C@H]1[C@H](NS(=O)(=O)c2ccccn2)CNCN1C=O | 0 |
| NN[C@H]1[C@@H](NS(=O)(=O)c2ccccn2)CNCN1C=O | 1 |

C9H13NO (±0.9 kJ/mol):

| isomer | ΔH relative to the lowest isomer listed (kJ/mol) |
| --- | --- |
| C=C/C=C(/C(N)=O)C1CCC1 | 0 |
| C=C/C=C(\C(N)=O)C1CCC1 | 0 |